Relaxed molecules, calculated positions (Å). Atoms in the order of the SMILES, hydrogens last

25
C9H13NO2
N -2.619 -1.674 -4.353
C -1.321 -1.048 -4.093
C -0.803 -1.496 -2.765
C -0.435 -0.660 -1.784
C 0.067 -1.096 -0.498
C 0.449 -0.253 0.482
C 0.944 -0.705 1.765
C 1.358 0.076 2.774
C 1.388 1.571 2.748
C 1.182 2.181 4.111
O 1.227 1.603 5.164
O 0.958 3.508 4.018
H -2.947 -1.435 -5.278
H -3.306 -1.331 -3.695
H -1.338 0.046 -4.120
H -0.640 -1.382 -4.878
H -0.748 -2.568 -2.609
H -0.508 0.412 -1.946
H 0.132 -2.166 -0.330
H 0.387 0.813 0.295
H 0.982 -1.779 1.907
H 1.709 -0.383 3.688
H 2.361 1.936 2.402
H 0.652 2.000 2.071
H 0.868 3.830 4.924

SMILES: NC/C=C/C=C/C=C\CC(=O)O

34
C16H16N2
C -1.706 -2.545 3.385
C -0.657 -2.011 2.451
C -0.791 -2.124 1.070
C 0.184 -1.628 0.211
C 1.323 -1.005 0.712
C 2.347 -0.399 -0.203
C 2.074 1.111 -0.434
C 3.174 1.680 -1.221
N 4.053 2.090 -1.852
C 0.738 1.353 -1.098
C -0.385 1.626 -0.323
C -1.638 1.770 -0.904
C -1.795 1.643 -2.284
N -3.060 1.728 -2.867
C -0.670 1.368 -3.065
C 0.578 1.227 -2.476
C 1.462 -0.892 2.096
C 0.487 -1.387 2.953
H -2.570 -2.913 2.835
H -2.046 -1.771 4.073
H -1.313 -3.366 3.985
H -1.671 -2.602 0.659
H 0.050 -1.712 -0.860
H 3.347 -0.509 0.218
H 2.338 -0.898 -1.173
H 2.080 1.609 0.537
H -0.286 1.717 0.751
H -2.500 1.977 -0.283
H -3.051 1.994 -3.839
H -3.722 2.277 -2.344
H -0.774 1.268 -4.137
H 1.439 1.030 -3.102
H 2.344 -0.416 2.507
H 0.617 -1.293 4.022

SMILES: Cc1ccc(C[C@@H](C#N)c2ccc(N)cc2)cc1